Vibrations of CCO[C@@]1(O)OCC[C@@]2(Cl)S[C@H](CC/C=N\O)C[C@@]12N, C12H21ClN2O4S, computed (isolated molecules, harmonic)

Harmonic vibrations (cm^-1): 19, 29, 34, 59, 71, 92, 109, 126, 141, 184, 193, 225, 243, 265, 268, 277, 285, 308, 313, 328, 342, 354, 371, 384, 389, 424, 437, 455, 478, 504, 568, 573, 583, 599, 619, 647, 655, 715, 742, 787, 808, 829, 849, 862, 871, 880, 892, 921, 923, 938, 962, 992, 998, 1018, 1043, 1073, 1086, 1102, 1108, 1123, 1126, 1132, 1143, 1166, 1173, 1200, 1209, 1221, 1234, 1250, 1264, 1285, 1298, 1328, 1330, 1336, 1354, 1359, 1366, 1373, 1394, 1395, 1396, 1400, 1426, 1434, 1469, 1487, 1493, 1494, 1498, 1505, 1511, 1521, 1638, 1709, 3032, 3043, 3058, 3062, 3065, 3068, 3074, 3084, 3091, 3114, 3116, 3125, 3126, 3131, 3134, 3141, 3172, 3493, 3587, 3663, 3843
Zero-point energy: 213.9 kcal/mol
Entropy at 298.15 K (vibrations below 60 cm^-1 counted as 60): 615.5 J/(mol K)
Rotational constants (GHz): 0.379, 0.225, 0.175